Calculated bond dissociation enthalpies (isolated molecules, 298.15 K, machine-learned potential, ±0.6 kcal/mol)

COCC=Cc1cccc(C=O)c1

bond	radicals formed	bond dissociation enthalpy (kcal/mol)
C-O	methyl radical ([CH3]) + [O]CC=Cc1cccc(C=O)c1	83.5
C-O	methoxy radical (C[O]) + [CH2]C=Cc1cccc(C=O)c1	66.0
C-C	[CH2]OC + [CH]=Cc1cccc(C=O)c1	97.2
C-C	[CH]=CCOC + O=Cc1c[c]ccc1	117.0
C-C	COCC=Cc1c[c]ccc1 + formyl radical ([CH]=O)	99.0
C-H	[CH2]OCC=Cc1cccc(C=O)c1 + hydrogen atom ([H])	96.4
C-H	CO[CH]C=Cc1cccc(C=O)c1 + hydrogen atom ([H])	75.9
C-H	COC[C]=Cc1cccc(C=O)c1 + hydrogen atom ([H])	109.1
C-H	COCC=[C]c1cccc(C=O)c1 + hydrogen atom ([H])	104.4
C-H	COCC=Cc1[c]ccc(C=O)c1 + hydrogen atom ([H])	111.9
C-H	COCC=Cc1c[c]cc(C=O)c1 + hydrogen atom ([H])	112.6
C-H	COCC=Cc1cc[c]c(C=O)c1 + hydrogen atom ([H])	113.8
C-H	COCC=Cc1cccc([C]=O)c1 + hydrogen atom ([H])	90.8
C-H	COCC=Cc1[c]c(C=O)ccc1 + hydrogen atom ([H])	113.0

COCC=Cc1cccc(CO)c1

bond	radicals formed	bond dissociation enthalpy (kcal/mol)
C-O	methyl radical ([CH3]) + [O]CC=Cc1cccc(CO)c1	83.9
C-O	methoxy radical (C[O]) + [CH2]C=Cc1cccc(CO)c1	66.0
C-C	[CH2]OC + [CH]=Cc1cccc(CO)c1	98.3
C-C	[CH]=CCOC + OCc1c[c]ccc1	116.7
C-C	COCC=Cc1c[c]ccc1 + [CH2]O	99.1
C-O	[CH2]c1cccc(C=CCOC)c1 + hydroxyl radical ([OH])	81.5
C-H	[CH2]OCC=Cc1cccc(CO)c1 + hydrogen atom ([H])	96.2
C-H	CO[CH]C=Cc1cccc(CO)c1 + hydrogen atom ([H])	76.2
C-H	COC[C]=Cc1cccc(CO)c1 + hydrogen atom ([H])	109.2
C-H	COCC=[C]c1cccc(CO)c1 + hydrogen atom ([H])	104.4
C-H	COCC=Cc1[c]ccc(CO)c1 + hydrogen atom ([H])	112.4
C-H	COCC=Cc1c[c]cc(CO)c1 + hydrogen atom ([H])	112.6
C-H	COCC=Cc1cc[c]c(CO)c1 + hydrogen atom ([H])	113.0
C-H	COCC=Cc1cccc([CH]O)c1 + hydrogen atom ([H])	83.3
O-H	COCC=Cc1cccc(C[O])c1 + hydrogen atom ([H])	105.1
C-H	COCC=Cc1[c]c(CO)ccc1 + hydrogen atom ([H])	112.3

COCC=Cc1cccc(Cl)c1

bond	radicals formed	bond dissociation enthalpy (kcal/mol)
C-O	methyl radical ([CH3]) + [O]CC=Cc1cccc(Cl)c1	83.7
C-O	methoxy radical (C[O]) + [CH2]C=Cc1cccc(Cl)c1	66.1
C-C	[CH2]OC + [CH]=Cc1cccc(Cl)c1	97.5
C-C	[CH]=CCOC + Clc1c[c]ccc1	117.1
C-Cl	COCC=Cc1c[c]ccc1 + chlorine atom ([Cl])	97.0
C-H	[CH2]OCC=Cc1cccc(Cl)c1 + hydrogen atom ([H])	96.6
C-H	CO[CH]C=Cc1cccc(Cl)c1 + hydrogen atom ([H])	76.1
C-H	COC[C]=Cc1cccc(Cl)c1 + hydrogen atom ([H])	109.5
C-H	COCC=[C]c1cccc(Cl)c1 + hydrogen atom ([H])	104.8
C-H	COCC=Cc1[c]ccc(Cl)c1 + hydrogen atom ([H])	113.8
C-H	COCC=Cc1c[c]cc(Cl)c1 + hydrogen atom ([H])	112.8
C-H	COCC=Cc1cc[c]c(Cl)c1 + hydrogen atom ([H])	114.8
C-H	COCC=Cc1[c]c(Cl)ccc1 + hydrogen atom ([H])	113.6

COCC=Cc1cccc(OC(C)=O)c1

bond	radicals formed	bond dissociation enthalpy (kcal/mol)
C-O	methyl radical ([CH3]) + CC(=O)Oc1cccc(C=CC[O])c1	84.0
C-O	methoxy radical (C[O]) + [CH2]C=Cc1cccc(OC(C)=O)c1	66.0
C-C	[CH2]OC + [CH]=Cc1cccc(OC(C)=O)c1	97.4
C-C	[CH]=CCOC + CC(=O)Oc1c[c]ccc1	117.1
C-O	COCC=Cc1c[c]ccc1 + CC([O])=O	99.9
C-O	COCC=Cc1cccc([O])c1 + acetyl radical (C[C]=O)	75.9
C-C	COCC=Cc1cccc(O[C]=O)c1 + methyl radical ([CH3])	93.0
C-H	[CH2]OCC=Cc1cccc(OC(C)=O)c1 + hydrogen atom ([H])	96.2
C-H	CO[CH]C=Cc1cccc(OC(C)=O)c1 + hydrogen atom ([H])	76.3
C-H	COC[C]=Cc1cccc(OC(C)=O)c1 + hydrogen atom ([H])	109.3
C-H	COCC=[C]c1cccc(OC(C)=O)c1 + hydrogen atom ([H])	104.1
C-H	COCC=Cc1[c]ccc(OC(C)=O)c1 + hydrogen atom ([H])	112.9
C-H	COCC=Cc1c[c]cc(OC(C)=O)c1 + hydrogen atom ([H])	113.0
C-H	COCC=Cc1cc[c]c(OC(C)=O)c1 + hydrogen atom ([H])	114.1
C-H	[CH2]C(=O)Oc1cccc(C=CCOC)c1 + hydrogen atom ([H])	98.5
C-H	COCC=Cc1[c]c(OC(C)=O)ccc1 + hydrogen atom ([H])	112.3

COCC=Cc1cccc(S(C)(=O)=O)c1

bond	radicals formed	bond dissociation enthalpy (kcal/mol)
C-O	methyl radical ([CH3]) + CS(=O)(=O)c1cccc(C=CC[O])c1	83.9
C-O	methoxy radical (C[O]) + [CH2]C=Cc1cccc(S(C)(=O)=O)c1	66.4
C-C	[CH2]OC + [CH]=Cc1cccc(S(C)(=O)=O)c1	97.8
C-C	[CH]=CCOC + CS(=O)(=O)c1c[c]ccc1	117.9
C-S	COCC=Cc1c[c]ccc1 + C[S](=O)=O	83.5
C-S	COCC=Cc1cccc([S](=O)=O)c1 + methyl radical ([CH3])	71.7
C-H	[CH2]OCC=Cc1cccc(S(C)(=O)=O)c1 + hydrogen atom ([H])	96.7
C-H	CO[CH]C=Cc1cccc(S(C)(=O)=O)c1 + hydrogen atom ([H])	76.0
C-H	COC[C]=Cc1cccc(S(C)(=O)=O)c1 + hydrogen atom ([H])	109.9
C-H	COCC=[C]c1cccc(S(C)(=O)=O)c1 + hydrogen atom ([H])	105.1
C-H	COCC=Cc1[c]ccc(S(C)(=O)=O)c1 + hydrogen atom ([H])	112.5
C-H	COCC=Cc1c[c]cc(S(C)(=O)=O)c1 + hydrogen atom ([H])	113.1
C-H	COCC=Cc1cc[c]c(S(C)(=O)=O)c1 + hydrogen atom ([H])	114.8
C-H	[CH2]S(=O)(=O)c1cccc(C=CCOC)c1 + hydrogen atom ([H])	104.3
C-H	COCC=Cc1[c]c(S(C)(=O)=O)ccc1 + hydrogen atom ([H])	113.6

COCC=Cc1cccc([N+](=O)[O-])c1

bond	radicals formed	bond dissociation enthalpy (kcal/mol)
C-O	methyl radical ([CH3]) + [O]CC=Cc1cccc([N+](=O)[O-])c1	84.0
C-O	methoxy radical (C[O]) + [CH2]C=Cc1cccc([N+](=O)[O-])c1	66.6
C-C	[CH2]OC + [CH]=Cc1cccc([N+](=O)[O-])c1	97.8
C-C	[CH]=CCOC + O=[N+]([O-])c1c[c]ccc1	118.1
C-H	[CH2]OCC=Cc1cccc([N+](=O)[O-])c1 + hydrogen atom ([H])	96.7
C-H	CO[CH]C=Cc1cccc([N+](=O)[O-])c1 + hydrogen atom ([H])	76.0
C-H	COC[C]=Cc1cccc([N+](=O)[O-])c1 + hydrogen atom ([H])	110.1
C-H	COCC=[C]c1cccc([N+](=O)[O-])c1 + hydrogen atom ([H])	105.3
C-H	COCC=Cc1[c]ccc([N+](=O)[O-])c1 + hydrogen atom ([H])	113.6
C-H	COCC=Cc1c[c]cc([N+](=O)[O-])c1 + hydrogen atom ([H])	113.4
C-H	COCC=Cc1cc[c]c([N+](=O)[O-])c1 + hydrogen atom ([H])	115.9
C-H	COCC=Cc1[c]c([N+](=O)[O-])ccc1 + hydrogen atom ([H])	114.7
C-N	COCC=Cc1c[c]ccc1 + O=[N+][O-]	74.0

COc1cccc(C=CC2CC2)c1

bond	radicals formed	bond dissociation enthalpy (kcal/mol)
C-O	methyl radical ([CH3]) + [O]c1cccc(C=CC2CC2)c1	64.9
C-O	methoxy radical (C[O]) + [c]1cccc(C=CC2CC2)c1	101.7
C-C	COc1c[c]ccc1 + [CH]=CC1CC1	115.7
C-C	[CH]=Cc1cccc(OC)c1 + [CH]1CC1	109.9
C-H	[CH2]Oc1cccc(C=CC2CC2)c1 + hydrogen atom ([H])	97.6
C-H	COc1[c]ccc(C=CC2CC2)c1 + hydrogen atom ([H])	113.1
C-H	COc1c[c]cc(C=CC2CC2)c1 + hydrogen atom ([H])	112.4
C-H	COc1cc[c]c(C=CC2CC2)c1 + hydrogen atom ([H])	113.1
C-H	COc1cccc([C]=CC2CC2)c1 + hydrogen atom ([H])	103.3
C-H	COc1cccc(C=[C]C2CC2)c1 + hydrogen atom ([H])	106.1
C-H	COc1cccc(C=C[C]2CC2)c1 + hydrogen atom ([H])	90.3
C-H	COc1cccc(C=CC2[CH]C2)c1 + hydrogen atom ([H])	108.5
C-H	COc1[c]c(C=CC2CC2)ccc1 + hydrogen atom ([H])	111.3

COc1cccc(C=CCCO)c1

bond	radicals formed	bond dissociation enthalpy (kcal/mol)
C-O	methyl radical ([CH3]) + [O]c1cccc(C=CCCO)c1	65.3
C-O	methoxy radical (C[O]) + OCCC=Cc1c[c]ccc1	101.9
C-C	COc1c[c]ccc1 + [CH]=CCCO	116.8
C-C	[CH]=Cc1cccc(OC)c1 + [CH2]CO	102.1
C-C	[CH2]C=Cc1cccc(OC)c1 + [CH2]O	68.6
C-O	[CH2]CC=Cc1cccc(OC)c1 + hydroxyl radical ([OH])	95.5
C-H	[CH2]Oc1cccc(C=CCCO)c1 + hydrogen atom ([H])	97.6
C-H	COc1[c]ccc(C=CCCO)c1 + hydrogen atom ([H])	113.1
C-H	COc1c[c]cc(C=CCCO)c1 + hydrogen atom ([H])	112.5
C-H	COc1cc[c]c(C=CCCO)c1 + hydrogen atom ([H])	113.1
C-H	COc1cccc([C]=CCCO)c1 + hydrogen atom ([H])	104.2
C-H	COc1cccc(C=[C]CCO)c1 + hydrogen atom ([H])	107.8
C-H	COc1cccc(C=C[CH]CO)c1 + hydrogen atom ([H])	83.4
C-H	COc1cccc(C=CC[CH]O)c1 + hydrogen atom ([H])	94.8
O-H	COc1cccc(C=CCC[O])c1 + hydrogen atom ([H])	106.2
C-H	COc1[c]c(C=CCCO)ccc1 + hydrogen atom ([H])	112.1